Calculated isomers (gas phase, 298.15 K, ±0.9 kJ/mol)

**C10H17OP**

isomer,enthalpy above the lowest of these (kJ/mol)
CC(=O)C/C=C(/C1CC1)P(C)C,0.0
CC(=O)C/C=C(\C1CC1)P(C)C,1.8

**C8H13ClO**

isomer,enthalpy above the lowest of these (kJ/mol)
CC[C@@H]1C[C@@H](Cl)CCC1=O,0.0
CC[C@@H]1C[C@H](Cl)CCC1=O,2.5